Distorted molecules, calculated forces (kJ/mol/Å, ±0.9) and positions (Å). Atoms in the order of the SMILES, hydrogens last

C=CC[C@@H]1CC[C@H](SC)CC1:

Energy above the relaxed shape: 1022.3 kJ/mol

Forces:
C1 -444.0 871.7 -743.4
C2 -406.6 -41.5 -507.7
C3 -178.3 344.6 -160.2
C4 -537.1 4.1 381.0
C5 -869.7 864.6 -1146.0
C6 822.2 243.8 506.1
C7 -112.8 424.0 412.6
S8 -94.5 -331.9 348.5
C9 553.0 166.4 93.8
C10 -166.9 171.7 -95.0
C11 128.8 709.5 -370.0
H12 490.8 -1067.3 913.9
H13 123.3 287.4 10.1
H14 174.4 -208.0 225.5
H15 163.8 36.8 -110.8
H16 154.7 -205.9 119.1
H17 192.4 -96.6 89.5
H18 622.7 -947.7 647.3
H19 144.0 -5.1 214.6
H20 -257.0 -465.0 -151.1
H21 -198.0 259.4 -203.2
H22 -28.3 -45.4 -567.6
H23 -253.1 82.2 -165.6
H24 -210.3 -104.3 -146.2
H25 94.3 -99.8 64.6
H26 -58.9 -93.4 -0.3
H27 82.5 -257.5 243.1
H28 102.0 -173.4 133.6
H29 -33.4 -323.5 -36.1

Positions:
C1 0.729 2.515 3.154
C2 -0.400 2.401 2.531
C3 -1.034 1.017 2.104
C4 -0.831 0.671 0.430
C5 -1.631 -0.642 0.436
C6 -1.771 -1.048 -1.303
C7 -0.075 -1.143 -1.783
S8 0.651 -2.485 -1.095
C9 2.067 -2.667 -2.015
C10 0.737 0.189 -1.430
C11 0.553 0.426 0.124
H12 0.994 1.942 3.738
H13 1.040 3.449 3.391
H14 -0.944 3.296 1.827
H15 -2.153 0.969 2.433
H16 -0.632 0.253 2.650
H17 -1.488 1.436 -0.171
H18 -1.122 -1.226 0.848
H19 -2.764 -0.561 0.346
H20 -1.949 -1.969 -1.539
H21 -1.889 -0.139 -1.703
H22 -0.063 -1.355 -2.728
H23 2.835 -3.508 -1.620
H24 2.912 -1.850 -1.589
H25 1.832 -2.406 -3.080
H26 1.813 0.290 -1.685
H27 0.283 1.171 -2.175
H28 1.113 -0.144 0.763
H29 0.974 1.641 0.293

COC/C=C\c1cccc(OC(C)=O)c1:

Energy above the relaxed shape: 724.9 kJ/mol

Forces:
C1 129.3 250.0 310.1
O2 -11.9 50.5 -8.3
C3 28.9 -685.5 -157.7
C4 722.1 222.1 408.3
C5 84.7 -466.7 -721.8
C6 -503.7 114.6 497.6
C7 1873.2 -763.9 -265.9
C8 -1953.0 1124.5 301.4
C9 154.3 -279.6 -115.9
C10 -114.3 -62.1 15.1
O11 94.4 273.8 379.1
C12 327.7 -224.4 -672.2
C13 -386.4 216.9 101.0
O14 -357.1 -60.9 178.1
C15 144.1 174.8 -571.6
H16 80.2 -180.4 -89.3
H17 -103.5 -56.8 -9.8
H18 -3.7 31.0 -159.1
H19 -230.0 340.4 -21.7
H20 42.9 54.7 -52.3
H21 -290.5 63.8 56.3
H22 -45.0 183.4 260.2
H23 -54.9 11.7 -38.6
H24 110.5 -157.8 197.5
H25 114.5 -46.4 21.0
H26 134.3 -103.4 14.8
H27 158.4 117.8 185.2
H28 -24.5 -119.8 19.3
H29 -121.0 -22.4 -60.7

Positions:
C1 3.934 0.716 0.676
O2 3.587 -0.164 -0.315
C3 2.276 -0.503 -0.090
C4 1.866 -1.616 -1.332
C5 0.715 -1.589 -1.865
C6 -0.428 -0.914 -1.674
C7 -1.463 -0.628 -2.721
C8 -2.472 -0.250 -2.326
C9 -2.846 0.434 -1.058
C10 -1.960 0.053 -0.041
O11 -2.420 0.244 1.205
C12 -1.519 1.103 2.115
C13 -2.130 1.271 3.343
O14 -0.404 1.437 1.674
C15 -0.838 -0.795 -0.146
H16 3.265 1.677 0.846
H17 4.978 1.114 0.523
H18 3.934 0.246 1.740
H19 1.590 0.216 -0.141
H20 2.121 -1.069 0.873
H21 2.912 -2.087 -1.687
H22 0.754 -2.311 -2.931
H23 -1.087 -0.909 -3.691
H24 -3.205 0.194 -3.210
H25 -3.837 0.927 -0.956
H26 -3.038 1.979 3.199
H27 -1.469 1.755 3.949
H28 -2.537 0.416 3.803
H29 -0.045 -0.919 0.628

C=CC(C=C)OC(=O)Cc1cccs1:

Energy above the relaxed shape: 731.9 kJ/mol

Forces:
C1 -384.4 -50.2 137.2
C2 -340.4 -148.2 -240.3
C3 1005.2 1058.4 435.6
C4 -239.6 623.2 -136.9
C5 308.9 -1005.6 92.8
O6 -194.5 -79.6 181.2
C7 -160.4 -89.6 -330.2
O8 376.8 207.8 301.2
C9 -1253.1 205.3 -877.3
C10 1182.3 -527.6 310.4
C11 -969.4 887.7 -287.0
C12 -1173.3 -54.3 -204.6
C13 451.0 424.5 114.5
S14 211.1 -263.7 67.4
H15 166.7 129.1 13.4
H16 230.6 -56.3 -69.9
H17 101.3 109.4 69.3
H18 -702.9 -994.2 -204.4
H19 39.0 -29.7 50.4
H20 8.3 102.9 227.6
H21 -150.4 328.3 -350.9
H22 1097.3 -269.0 573.5
H23 33.5 -26.8 106.5
H24 87.5 4.8 9.7
H25 296.3 -202.8 51.6
H26 -27.5 -283.8 -40.7

Positions:
C1 2.585 -2.860 -2.130
C2 2.145 -1.798 -1.427
C3 0.544 -1.553 -1.328
C4 0.190 -0.391 -2.131
C5 -0.153 1.036 -1.750
O6 0.522 -1.086 0.075
C7 -0.641 -1.292 0.822
O8 -1.659 -1.834 0.249
C9 -0.563 -0.625 2.299
C10 -0.878 0.837 2.069
C11 -1.850 1.445 1.753
C12 -1.498 2.957 1.673
C13 -0.311 3.343 1.754
S14 0.572 1.984 2.139
H15 1.811 -3.694 -2.341
H16 3.582 -2.972 -2.308
H17 2.673 -0.906 -1.327
H18 0.022 -2.242 -1.510
H19 -0.007 -0.550 -3.205
H20 -0.075 1.182 -0.742
H21 -0.459 1.679 -2.408
H22 0.215 -0.808 2.665
H23 -1.491 -1.057 2.651
H24 -2.901 1.133 1.603
H25 -2.499 3.723 1.482
H26 -0.002 4.483 1.860